Isomers, computed (isolated molecules, 298.15 K)

**C11H19F3 (±0.2 kcal/mol)**

isomer: enthalpy above the lowest of these (kcal/mol)
- CC(C)(C)[C@H]1CC[C@H](C(F)(F)F)CC1: 0.0
- CC(C)(C)[C@H]1CC[C@@H](C(F)(F)F)CC1: 2.3

**C6H8O2Si (±0.19 kcal/mol)**

- C#C/C(O)=C/C(=O)C[SiH3]: 0.0
- C#C/C(O)=C\C(=O)C[SiH3]: 10.1

**C9H17N5O (±0.7 kcal/mol)**

- CC(=O)NCc1c(NN)cnn1C(C)C: 0.0
- Cn1cc(C[C@@]2(CO)CCNCN2)nn1: 6.8
- COCn1nnnc1NC1CCCCC1: 11.0
- CC[C@@](C)(C/C=N\O)CNc1ncn[nH]1: 15.8
- N[C@@]12CN[C@@H]1C[C@H]1CCN[C@@]1(/C=N/O)N2: 37.1